# Bonds broken and formed (calculated, isolated molecules, 298.15 K, bond dissociation enthalpies in kcal/mol, ±0.4 kcal/mol)

CC=C=CN + ClCl → Cl + NC=C=CCCl: ΔH -27.9 kcal/mol
  broken: H-C in CC=C=CN 88.4, Cl-Cl in ClCl 57.8
  formed: H-Cl in Cl 103.0, C-Cl in NC=C=CCCl 71.1